## Enthalpies of homolysis (calculated, gas phase, 298.15 K, some bonds left out, ±1.9 kJ/mol)

### COC(=O)CN=[N+]=[N-]

bond: radicals formed, enthalpy of homolysis (kJ/mol)
C-O: C[O] (methoxy radical) + [N-]=[N+]=NC[C]=O, 418
C-C: CO[C]=O + [CH2]N=[N+]=[N-], 347
C-N: [CH2]C(=O)OC + [N]=[N+]=[N-], 276
C-H: [CH2]OC(=O)CN=[N+]=[N-] + [H] (hydrogen atom), 418
C-H: COC(=O)[CH]N=[N+]=[N-] + [H] (hydrogen atom), 348

### COC12CCCC1CC2

C-O: [CH3] (methyl radical) + [O]C12CCCC1CC2, 332
C-O: C[O] (methoxy radical) + C1C[C]2CCC2C1, 386
C-H: [CH2]OC12CCCC1CC2 + [H] (hydrogen atom), 401
C-H: COC12[CH]CCC1CC2 + [H] (hydrogen atom), 409
C-H: COC12C[CH]CC1CC2 + [H] (hydrogen atom), 412
C-H: COC12CC[CH]C1CC2 + [H] (hydrogen atom), 413
C-H: COC12CCC[C]1CC2 + [H] (hydrogen atom), 431
C-H: COC12C[CH]C1CCC2 + [H] (hydrogen atom), 416
C-H: COC12[CH]CC1CCC2 + [H] (hydrogen atom), 420

### CC(=N)OCC#N

C-C: [CH3] (methyl radical) + N#CCO[C]=N, 407
C-O: C[C]=N + N#CC[O], 417
C-O: CC(=N)[O] + [CH2]C#N, 287
C-C: [CH2]OC(C)=N + [C]#N, 482
C-H: [CH2]C(=N)OCC#N + [H] (hydrogen atom), 404
N-H: CC(=[N])OCC#N + [H] (hydrogen atom), 417
C-H: CC(=N)O[CH]C#N + [H] (hydrogen atom), 377